Conformers (computed, gas phase, atoms numbered as in the SMILES, hydrogens last, ±0.1 kcal/mol)

CC(=O)N1C[C@H](C(F)(F)F)CN[C@@H]1S(C)(=O)=O:

conformer: shape, relative energy (kcal/mol)
1: C1-C2-N4-C5 178°; C5-C6-C7-F8 178°; N12-C13-S14-C15 56°, 0.00
2: C1-C2-N4-C5 -2°; C5-C6-C7-F8 -61°; N12-C13-S14-C15 178°, 0.02
3: C1-C2-N4-C5 -173°; C5-C6-C7-F8 -64°; N12-C13-S14-C15 -64°, 1.67
4: C1-C2-N4-C5 15°; C5-C6-C7-F8 -66°; N12-C13-S14-C15 76°; hydrogen bond N12-H···O17 2.23 Å, 1.83
5: C1-C2-N4-C5 -12°; C5-C6-C7-F8 173°; N12-C13-S14-C15 121°; hydrogen bond N12-H···O16 2.18 Å, 1.91

CC(=O)N1C[C@H](CO)C[C@H]1O:

1: C1-C2-N4-C5 12°; C5-C6-C7-O8 60°; C6-C7-O8-H20 179°; C9-C10-O11-H24 176°; hydrogen bond O11-H···O3 2.18 Å, 0.00
2: C1-C2-N4-C5 12°; C5-C6-C7-O8 58°; C6-C7-O8-H20 69°; C9-C10-O11-H24 177°; hydrogen bond O11-H···O3 2.19 Å, 0.24
3: C1-C2-N4-C5 5°; C5-C6-C7-O8 61°; C6-C7-O8-H20 71°; C9-C10-O11-H24 178°; hydrogen bond O11-H···O3 2.12 Å, 0.47
4: C1-C2-N4-C5 12°; C5-C6-C7-O8 177°; C6-C7-O8-H20 63°; C9-C10-O11-H24 177°; hydrogen bond O11-H···O3 2.21 Å, 1.12
5: C1-C2-N4-C5 4°; C5-C6-C7-O8 -177°; C6-C7-O8-H20 176°; C9-C10-O11-H24 177°; hydrogen bond O11-H···O3 2.10 Å, 1.14

CC(=O)N1C[C@H](CO)C[C@@H]1O:

1: C1-C2-N4-C5 -176°; C5-C6-C7-O8 -55°; C6-C7-O8-H20 73°; C9-C10-O11-H24 -52°; hydrogen bond O11-H···O8 1.88 Å, 0.00
2: C1-C2-N4-C5 -3°; C5-C6-C7-O8 61°; C6-C7-O8-H20 179°; C9-C10-O11-H24 -177°; hydrogen bond O11-H···O3 2.08 Å, 0.11
3: C1-C2-N4-C5 -3°; C5-C6-C7-O8 59°; C6-C7-O8-H20 71°; C9-C10-O11-H24 -176°; hydrogen bond O11-H···O3 2.08 Å, 0.64
4: C1-C2-N4-C5 -2°; C5-C6-C7-O8 178°; C6-C7-O8-H20 179°; C9-C10-O11-H24 -176°; hydrogen bond O11-H···O3 2.08 Å, 1.06

CC(=O)N1C[C@H](N)C[C@H]2[C@@H](Cc3ccccn3)C[C@@]21S:

1: C1-C2-N4-C5 11°; C5-C6-N7-H27 -170°; C9-C10-C11-C12 170°; C10-C11-C12-C13 -103°; C18-C19-S20-H41 -74°, 0.00
2: C1-C2-N4-C5 11°; C5-C6-N7-H27 58°; C9-C10-C11-C12 -58°; C10-C11-C12-C13 138°; C18-C19-S20-H41 -72°, 0.04
3: C1-C2-N4-C5 10°; C5-C6-N7-H27 -170°; C9-C10-C11-C12 -73°; C10-C11-C12-C13 -76°; C18-C19-S20-H41 -73°, 0.52
4: C1-C2-N4-C5 -180°; C5-C6-N7-H27 56°; C9-C10-C11-C12 -64°; C10-C11-C12-C13 130°; C18-C19-S20-H41 -179°, 0.77
5: C1-C2-N4-C5 11°; C5-C6-N7-H27 -77°; C9-C10-C11-C12 -81°; C10-C11-C12-C13 -91°; C18-C19-S20-H41 -73°, 0.80

CC(=O)N1C[C@H](NO)Cc2ocnc21:

1: C1-C2-N4-C5 169°; C5-C6-N7-O8 163°; C6-N7-O8-H22 132°, 0.00
2: C1-C2-N4-C5 -173°; C5-C6-N7-O8 172°; C6-N7-O8-H22 128°, 0.96
3: C1-C2-N4-C5 -174°; C5-C6-N7-O8 77°; C6-N7-O8-H22 -124°, 1.05
4: C1-C2-N4-C5 -173°; C5-C6-N7-O8 58°; C6-N7-O8-H22 124°, 1.50
5: C1-C2-N4-C5 -173°; C5-C6-N7-O8 -176°; C6-N7-O8-H22 -125°, 1.90

CC(=O)N1C[C@](O)(C(C)C)[C@@H]1C#N:

1: C1-C2-N4-C5 162°; C5-C6-O7-H19 34°; C5-C6-C8-C9 -172°, 0.00
2: C1-C2-N4-C5 -165°; C5-C6-O7-H19 32°; C5-C6-C8-C9 -174°, 0.49
3: C1-C2-N4-C5 -160°; C5-C6-O7-H19 -171°; C5-C6-C8-C9 -176°, 1.16
4: C1-C2-N4-C5 37°; C5-C6-O7-H19 -175°; C5-C6-C8-C9 78°, 1.26
5: C1-C2-N4-C5 -162°; C5-C6-O7-H19 40°; C5-C6-C8-C9 -44°, 1.44